Computed proton affinities (gas phase, 298.15 K, ±0.03 eV)

CN(C)C=CO:

ion formed,atom,proton affinity (eV)
C[NH+](C)C=CO,N,9.791

O=C(Cc1cc(O)ccc1CCS)c1ccn[nH]1:

ion formed,atom,proton affinity (eV)
O=C(Cc1cc(O)ccc1CCS)c1cc[nH+][nH]1,N,9.464
Oc1ccc(CCS)c(CC(=[OH+])c2ccn[nH]2)c1,O,9.029
O=C(Cc1cc(O)ccc1CC[SH2+])c1ccn[nH]1,S,8.520
O=C(Cc1cc([OH2+])ccc1CCS)c1ccn[nH]1,O,7.806

CC(=O)Nc1cc2ccc(O)cc2o1:

ion formed,atom,proton affinity (eV)
CC(=[OH+])Nc1cc2ccc(O)cc2o1,O,9.234
CC(=O)Nc1cc2ccc([OH2+])cc2o1,O,7.928

O=C(O)CC(=O)CC(F)(F)F:

ion formed,atom,proton affinity (eV)
O=C(CC(O)=[OH+])CC(F)(F)F,O,8.506

CCn1ccc(C(C)(c2ccccc2)S(C)(=O)=O)c1:

ion formed,atom,proton affinity (eV)
CCn1ccc(C(C)(c2ccccc2)S(C)(=O)=[OH+])c1,O,9.190

NCC(CF)c1ccc(C(F)(F)F)cc1:

ion formed,atom,proton affinity (eV)
[NH3+]CC(CF)c1ccc(C(F)(F)F)cc1,N,9.589